Computed conformers (isolated molecules, atoms numbered as in the SMILES, hydrogens last, from a machine-learned potential, ±0.4 kJ/mol)

**C[C@@H](C#N)OO**

{"conformer": "1", "shape": "C1-C2-O5-O6 -61°; C2-O5-O6-H11 -104°", "energy_above_the_lowest_kj_per_mol": 0.0}
{"conformer": "2", "shape": "C1-C2-O5-O6 176°; C2-O5-O6-H11 -123°", "energy_above_the_lowest_kj_per_mol": 4.1}
{"conformer": "3", "shape": "C1-C2-O5-O6 -65°; C2-O5-O6-H11 120°", "energy_above_the_lowest_kj_per_mol": 7.0}
{"conformer": "4", "shape": "C1-C2-O5-O6 72°; C2-O5-O6-H11 -125°", "energy_above_the_lowest_kj_per_mol": 8.6}

11
C[C@@H](C#N)OO conformer 1, 0.0 kJ/mol
C -0.40 0.53 1.12
C 0.18 -0.55 0.22
C -0.79 -0.98 -0.81
N -1.53 -1.30 -1.64
O 1.40 -0.18 -0.39
O 1.14 0.98 -1.21
H -0.65 1.40 0.53
H -1.29 0.16 1.61
H 0.34 0.80 1.86
H 0.46 -1.43 0.80
H 1.13 0.57 -2.09

11
C[C@@H](C#N)OO conformer 2, 4.1 kJ/mol
C -0.96 -0.04 1.06
C -0.14 -0.03 -0.22
C 0.03 1.34 -0.73
N 0.13 2.42 -1.12
O 1.11 -0.60 0.13
O 1.87 -0.69 -1.11
H -0.46 0.55 1.82
H -1.94 0.39 0.86
H -1.07 -1.06 1.41
H -0.61 -0.63 -0.99
H 2.05 -1.64 -1.12

11
C[C@@H](C#N)OO conformer 3, 7.0 kJ/mol
C 0.43 0.08 1.10
C -0.24 0.59 -0.17
C 0.73 0.74 -1.27
N 1.52 0.87 -2.10
O -1.35 -0.19 -0.57
O -0.83 -1.50 -0.92
H 0.87 -0.89 0.92
H 1.21 0.77 1.40
H -0.31 0.01 1.89
H -0.70 1.56 0.01
H -1.32 -2.05 -0.29

11
C[C@@H](C#N)OO conformer 4, 8.6 kJ/mol
C 0.24 -0.38 -1.05
C -0.03 -0.28 0.44
C 1.16 -0.65 1.22
N 2.10 -0.97 1.81
O -0.34 1.04 0.87
O -1.67 1.30 0.35
H -0.65 -0.08 -1.59
H 1.07 0.27 -1.32
H 0.49 -1.40 -1.32
H -0.85 -0.94 0.73
H -1.50 2.10 -0.15

**C[C@@H](CC#N)OO**

{"conformer": "1", "shape": "C1-C2-C3-C4 -67°; C1-C2-O6-O7 174°; C2-O6-O7-H14 -117°", "energy_above_the_lowest_kj_per_mol": 0.0}
{"conformer": "2", "shape": "C1-C2-C3-C4 58°; C1-C2-O6-O7 172°; C2-O6-O7-H14 131°", "energy_above_the_lowest_kj_per_mol": 1.7}
{"conformer": "3", "shape": "C1-C2-C3-C4 -62°; C1-C2-O6-O7 -64°; C2-O6-O7-H14 115°", "energy_above_the_lowest_kj_per_mol": 4.4}
{"conformer": "4", "shape": "C1-C2-C3-C4 174°; C1-C2-O6-O7 -65°; C2-O6-O7-H14 -124°", "energy_above_the_lowest_kj_per_mol": 4.9}
{"conformer": "5", "shape": "C1-C2-C3-C4 -63°; C1-C2-O6-O7 70°; C2-O6-O7-H14 -116°", "energy_above_the_lowest_kj_per_mol": 6.1}

14
C[C@@H](CC#N)OO conformer 1, 0.0 kJ/mol
C 1.30 -0.08 0.87
C 0.31 0.01 -0.26
C -1.15 -0.02 0.22
C -1.48 -1.32 0.79
N -1.70 -2.36 1.25
O 0.57 1.26 -0.88
O -0.26 1.33 -2.07
H 1.14 -1.01 1.43
H 2.32 -0.08 0.49
H 1.17 0.76 1.55
H 0.47 -0.79 -0.99
H -1.30 0.75 0.97
H -1.81 0.17 -0.62
H 0.43 1.38 -2.74

14
C[C@@H](CC#N)OO conformer 2, 1.7 kJ/mol
C 1.36 0.67 -0.62
C -0.00 0.01 -0.64
C -0.15 -1.08 0.42
C 0.08 -0.57 1.77
N 0.27 -0.16 2.84
O -0.92 1.07 -0.43
O -2.24 0.51 -0.63
H 1.55 1.14 0.34
H 2.13 -0.07 -0.81
H 1.41 1.44 -1.40
H -0.20 -0.44 -1.61
H -1.16 -1.49 0.37
H 0.55 -1.88 0.22
H -2.68 0.84 0.16

14
C[C@@H](CC#N)OO conformer 3, 4.4 kJ/mol
C 0.59 -0.32 1.19
C -0.39 0.40 0.29
C 0.05 0.42 -1.18
C 1.31 1.13 -1.35
N 2.31 1.70 -1.44
O -1.71 -0.12 0.38
O -1.68 -1.49 -0.11
H 0.73 -1.35 0.85
H 1.56 0.18 1.17
H 0.22 -0.33 2.21
H -0.53 1.42 0.63
H 0.16 -0.60 -1.54
H -0.72 0.91 -1.78
H -1.90 -1.96 0.69

14
C[C@@H](CC#N)OO conformer 4, 4.9 kJ/mol
C -1.56 0.21 0.65
C -0.23 0.59 0.05
C 0.90 -0.28 0.61
C 2.17 -0.03 -0.05
N 3.17 0.16 -0.60
O -0.26 0.56 -1.37
O -0.47 -0.83 -1.77
H -1.53 0.31 1.74
H -2.34 0.86 0.26
H -1.81 -0.82 0.41
H -0.00 1.64 0.24
H 1.01 -0.08 1.68
H 0.64 -1.33 0.49
H 0.31 -0.95 -2.33

**C[C@@H](CC(=O)O)OO**

{"conformer": "1", "shape": "C1-C2-C3-C4 167°; C2-C3-C4-O5 -86°; C3-C4-O6-H15 -177°; C1-C2-O7-O8 -67°; C2-O7-O8-H16 -96°; hydrogen bond O8-H···O5 2.04 Å", "energy_above_the_lowest_kj_per_mol": 0.0}
{"conformer": "2", "shape": "C1-C2-C3-C4 76°; C2-C3-C4-O5 81°; C3-C4-O6-H15 178°; C1-C2-O7-O8 179°; C2-O7-O8-H16 96°; hydrogen bond O8-H···O5 2.03 Å", "energy_above_the_lowest_kj_per_mol": 0.1}
{"conformer": "3", "shape": "C1-C2-C3-C4 180°; C2-C3-C4-O5 -5°; C3-C4-O6-H15 179°; C1-C2-O7-O8 132°; C2-O7-O8-H16 75°; hydrogen bond O8-H···O5 1.89 Å", "energy_above_the_lowest_kj_per_mol": 5.4}
{"conformer": "4", "shape": "C1-C2-C3-C4 -72°; C2-C3-C4-O5 -7°; C3-C4-O6-H15 178°; C1-C2-O7-O8 -66°; C2-O7-O8-H16 115°", "energy_above_the_lowest_kj_per_mol": 8.8}
{"conformer": "5", "shape": "C1-C2-C3-C4 -71°; C2-C3-C4-O5 -9°; C3-C4-O6-H15 178°; C1-C2-O7-O8 70°; C2-O7-O8-H16 -115°", "energy_above_the_lowest_kj_per_mol": 9.4}

16
C[C@@H](CC(=O)O)OO conformer 1, 0.0 kJ/mol
C -1.64 -1.20 -0.38
C -0.37 -0.41 -0.61
C -0.26 0.76 0.37
C 1.13 1.33 0.35
O 2.05 0.91 1.02
O 1.27 2.34 -0.52
O 0.79 -1.24 -0.56
O 0.93 -1.72 0.80
H -2.52 -0.56 -0.48
H -1.72 -2.01 -1.10
H -1.64 -1.63 0.62
H -0.33 -0.04 -1.63
H -0.47 0.42 1.38
H -0.98 1.53 0.09
H 2.20 2.60 -0.49
H 1.57 -1.07 1.14

16
C[C@@H](CC(=O)O)OO conformer 2, 0.1 kJ/mol
C 0.23 -0.37 -1.79
C 0.21 -0.91 -0.37
C 0.82 0.06 0.66
C -0.13 1.18 0.97
O -1.05 1.10 1.75
O 0.12 2.30 0.27
O -1.16 -1.16 -0.11
O -1.26 -1.70 1.23
H -0.24 -1.08 -2.46
H 1.26 -0.21 -2.11
H -0.30 0.58 -1.85
H 0.77 -1.85 -0.31
H 1.00 -0.47 1.59
H 1.76 0.46 0.27
H -0.56 2.94 0.53
H -1.46 -0.89 1.72

16
C[C@@H](CC(=O)O)OO conformer 3, 5.4 kJ/mol
C -1.33 0.69 -1.54
C -0.30 -0.09 -0.74
C 0.09 0.68 0.51
C 1.11 -0.01 1.38
O 1.57 -1.12 1.22
O 1.49 0.77 2.41
O -0.90 -1.33 -0.38
O 0.02 -2.40 -0.68
H -2.24 0.81 -0.95
H -1.58 0.16 -2.45
H -0.96 1.68 -1.80
H 0.57 -0.30 -1.35
H 0.49 1.66 0.26
H -0.79 0.85 1.13
H 2.12 0.26 2.92
H 0.66 -2.29 0.05

16
C[C@@H](CC(=O)O)OO conformer 4, 8.8 kJ/mol
C 0.15 1.59 0.28
C -0.51 0.27 0.62
C 0.05 -0.90 -0.17
C -0.38 -0.88 -1.60
O -1.18 -0.13 -2.09
O 0.23 -1.85 -2.32
O -0.45 -0.01 2.02
O 0.95 -0.20 2.37
H -0.28 2.39 0.88
H -0.02 1.82 -0.77
H 1.22 1.55 0.45
H -1.58 0.34 0.46
H 1.14 -0.93 -0.12
H -0.31 -1.84 0.27
H -0.11 -1.78 -3.22
H 1.09 0.55 2.95

**C[C@@H](F)OO**

{"conformer": "1", "shape": "C1-C2-O4-O5 170°; C2-O4-O5-H10 89°", "energy_above_the_lowest_kj_per_mol": 0.0}
{"conformer": "2", "shape": "C1-C2-O4-O5 -53°; C2-O4-O5-H10 -93°", "energy_above_the_lowest_kj_per_mol": 5.8}
{"conformer": "3", "shape": "C1-C2-O4-O5 171°; C2-O4-O5-H10 -128°", "energy_above_the_lowest_kj_per_mol": 8.2}
{"conformer": "4", "shape": "C1-C2-O4-O5 -52°; C2-O4-O5-H10 122°", "energy_above_the_lowest_kj_per_mol": 13.8}
{"conformer": "5", "shape": "C1-C2-O4-O5 78°; C2-O4-O5-H10 -120°", "energy_above_the_lowest_kj_per_mol": 25.3}

10
C[C@@H](F)OO conformer 1, 0.0 kJ/mol
C -0.42 0.63 -1.12
C -0.11 0.16 0.27
F -1.22 -0.47 0.81
O 0.93 -0.75 0.17
O 1.38 -1.02 1.52
H -0.67 -0.22 -1.75
H -1.27 1.31 -1.08
H 0.43 1.15 -1.54
H 0.15 0.96 0.97
H 0.80 -1.76 1.76

10
C[C@@H](F)OO conformer 2, 5.8 kJ/mol
C -0.45 -0.34 -0.98
C 0.67 0.17 -0.11
F 0.58 1.55 -0.02
O 0.72 -0.37 1.17
O -0.58 -0.20 1.79
H -0.40 -1.42 -1.04
H -0.35 0.09 -1.97
H -1.41 -0.05 -0.56
H 1.66 -0.07 -0.51
H -0.44 0.64 2.24

10
C[C@@H](F)OO conformer 3, 8.2 kJ/mol
C 0.61 0.02 -1.19
C 0.11 0.35 0.18
F -0.35 1.65 0.20
O -0.94 -0.52 0.45
O -1.27 -0.35 1.85
H 0.99 -1.00 -1.22
H 1.41 0.71 -1.46
H -0.20 0.13 -1.91
H 0.86 0.28 0.97
H -1.23 -1.27 2.13

10
C[C@@H](F)OO conformer 4, 13.8 kJ/mol
C -0.45 -0.53 -0.78
C -0.54 0.15 0.55
F -0.57 -0.80 1.54
O 0.46 1.08 0.82
O 1.74 0.43 0.61
H -0.39 0.21 -1.58
H -1.34 -1.14 -0.93
H 0.43 -1.17 -0.81
H -1.44 0.76 0.65
H 2.11 1.02 -0.06